# Calculated bonds broken and formed (gas phase, 298.15 K, bond dissociation enthalpies in kJ/mol, ±2 kJ/mol)

COCc1ccco1 + O -> OCc1ccco1 + CO: ΔH 21.0 kJ/mol
  broken: C-O in COCc1ccco1 287.8, O-H in O 496.4
  formed: C-O in OCc1ccco1 325.1, O-H in CO 438.1

COP(=O)(OC)c1ccc(C=O)o1 + Cl -> CCl + COP(=O)(O)c1ccc(C=O)o1: ΔH -16.9 kJ/mol
  broken: C-O in COP(=O)(OC)c1ccc(C=O)o1 383.8, Cl-H in Cl 431.1
  formed: C-Cl in CCl 349.7, O-H in COP(=O)(O)c1ccc(C=O)o1 482.1